Bond dissociation enthalpy by substituent, calculated (gas phase, 298.15 K, ±0.02 eV)

substituent: molecule; product; bond dissociation enthalpy (eV)
silyl: FCC1=CCCC1[SiH3]; FCC1=C[CH]CC1[SiH3] + [H]; 3.607
H: FCC1=CCCC1; FCC1=C[CH]CC1 + [H]; 3.637
4-methoxyphenyl: COc1ccc(C2CCC=C2CF)cc1; COc1ccc(C2C[CH]C=C2CF)cc1 + [H]; 3.644
vinyl: C=CC1CCC=C1CF; C=CC1C[CH]C=C1CF + [H]; 3.654
methylsulfonyl: CS(=O)(=O)C1CCC=C1CF; CS(=O)(=O)C1C[CH]C=C1CF + [H]; 3.660
propynyl: CC#CC1CCC=C1CF; CC#CC1C[CH]C=C1CF + [H]; 3.667
formyl: O=CC1CCC=C1CF; O=CC1C[CH]C=C1CF + [H]; 3.672
trifluoromethoxy: FCC1=CCCC1OC(F)(F)F; FCC1=C[CH]CC1OC(F)(F)F + [H]; 3.705

tert-butyl: CC(C)(C)C(C(N)=O)c1ccccc1; CC(C)(C)C(C(N)=O)c1c[c]ccc1 + [H]; 4.878
2-furyl: NC(=O)C(c1ccccc1)c1ccco1; NC(=O)C(c1c[c]ccc1)c1ccco1 + [H]; 4.882
4-methoxyphenyl: COc1ccc(C(C(N)=O)c2ccccc2)cc1; COc1ccc(C(C(N)=O)c2c[c]ccc2)cc1 + [H]; 4.882
H: NC(=O)Cc1ccccc1; NC(=O)Cc1c[c]ccc1 + [H]; 4.889
trifluoromethoxy: NC(=O)C(OC(F)(F)F)c1ccccc1; NC(=O)C(OC(F)(F)F)c1c[c]ccc1 + [H]; 4.892
methylthio: CSC(C(N)=O)c1ccccc1; CSC(C(N)=O)c1c[c]ccc1 + [H]; 4.893
mercapto: NC(=O)C(S)c1ccccc1; NC(=O)C(S)c1c[c]ccc1 + [H]; 4.894

acetamido: CC(=O)NCCOS(=O)(=O)O; CC(=O)N[CH]COS(=O)(=O)O + [H]; 3.979
cyano: N#CCCOS(=O)(=O)O; N#C[CH]COS(=O)(=O)O + [H]; 4.101
methoxy: COCCOS(=O)(=O)O; CO[CH]COS(=O)(=O)O + [H]; 4.200
bromo: O=S(=O)(O)OCCBr; O=S(=O)(O)OC[CH]Br + [H]; 4.290
tert-butyl: CC(C)(C)CCOS(=O)(=O)O; CC(C)(C)[CH]COS(=O)(=O)O + [H]; 4.343
acetoxy: CC(=O)OCCOS(=O)(=O)O; CC(=O)O[CH]COS(=O)(=O)O + [H]; 4.378
H: CCOS(=O)(=O)O; [CH2]COS(=O)(=O)O + [H]; 4.477
trifluoromethyl: O=S(=O)(O)OCCC(F)(F)F; O=S(=O)(O)OC[CH]C(F)(F)F + [H]; 4.517